Deprotonation enthalpies (calculated, isolated molecules, 298.15 K, machine-learned potential, ±1.9 kJ/mol)

CS(=O)CC1CC1:

ion formed	atom	deprotonation enthalpy (kJ/mol)
[CH2-]S(=O)CC1CC1	C	1567
CS(=O)[CH-]C1CC1	C	1568

NCC(=O)CCC=O:

ion formed	atom	deprotonation enthalpy (kJ/mol)
NCC(=O)C[CH-]C=O	C	1476
NCC(=O)[CH-]CC=O	C	1478
N[CH-]C(=O)CCC=O	C	1501
[NH-]CC(=O)CCC=O	N	1584

CSCC(N)CC=O:

ion formed	atom	deprotonation enthalpy (kJ/mol)
CSCC(N)[CH-]C=O	C	1493
CSCC([NH-])CC=O	N	1608

O=C(OCO)C(O)S:

ion formed	atom	deprotonation enthalpy (kJ/mol)
O=C(OCO)C(O)[S-]	S	1400
O=C(OCO)[C-](O)S	C	1474